(AgI)15 clusters by shape (machine-learned potential, ±1.7 kJ/mol), computed:

shape,neighbours per atom,length × width × height (Å),energy above the lowest of the shapes tried (kJ/mol)
irregular,3.5,10.2 × 8.1 × 6.2,0
stack of 5 rings of 6 atoms,3.6,12.0 × 6.3 × 5.5,49

Lowest (Å):
30
Ag15I15
Ag      0.895      0.882      1.386
I      -0.097     -1.136      3.241
Ag      1.130     -0.596      5.677
I      -0.262     -0.717      8.010
Ag      0.706      1.193      9.805
I      -1.085      2.737      1.107
Ag     -0.670      1.559      3.804
I      -2.116      2.676      5.869
Ag     -0.467      3.561      7.914
I      -0.975      3.122     10.748
Ag      0.747      4.633      1.812
I      -0.117      6.693      3.612
Ag      1.374      6.597      6.026
I      -0.352      6.548      8.104
Ag      0.931      5.009     10.097
I       3.469      0.188      0.669
Ag      2.858     -0.263      3.365
I       3.978     -0.968      5.763
Ag      2.658     -0.052      8.041
I       3.246      0.281     10.777
Ag      3.114      2.841      1.077
I       2.259      2.713      3.977
Ag     -0.090      4.229      4.871
I       2.332      2.983      7.601
Ag      3.076      2.958     10.514
I       3.265      5.524      0.890
Ag      2.855      5.606      3.684
I       4.115      6.830      5.816
Ag      3.186      5.677      8.140
I       3.495      5.626     10.898